Proton affinities, computed (isolated molecules, 298.15 K, ±2 kJ/mol):

C=CCCC(C(=O)O)c1ccc(C(F)(F)F)cc1

{"ion_formed": "C=CCCC(C(O)=[OH+])c1ccc(C(F)(F)F)cc1", "atom": "O", "proton_affinity_kj_per_mol": 829}

CC(=O)NCNCCc1ccccc1

{"ion_formed": "CC(=O)NC[NH2+]CCc1ccccc1", "atom": "N", "proton_affinity_kj_per_mol": 980}
{"ion_formed": "CC(=[OH+])NCNCCc1ccccc1", "atom": "O", "proton_affinity_kj_per_mol": 950}

CC(=O)CCC(C)OC(=O)CBr

{"ion_formed": "CC(=[OH+])CCC(C)OC(=O)CBr", "atom": "O", "proton_affinity_kj_per_mol": 896}
{"ion_formed": "CC(=O)CCC(C)OC(=[OH+])CBr", "atom": "O", "proton_affinity_kj_per_mol": 892}

COC1CCC(O)C1

{"ion_formed": "C[OH+]C1CCC(O)C1", "atom": "O", "proton_affinity_kj_per_mol": 886}